Bonds broken and formed (calculated, gas phase, 298.15 K, bond dissociation enthalpies in kJ/mol, from a machine-learned potential, ±3 kJ/mol):

CC(=O)OCNc1cccc([N+](=O)[O-])c1 + ammonia (N) -> methylamine (CN) + O=COCNc1cccc([N+](=O)[O-])c1: ΔH 78.8 kJ/mol
  broken: C-C in CC(=O)OCNc1cccc([N+](=O)[O-])c1 396.8, N-H in ammonia (N) 448.6
  formed: C-N in methylamine (CN) 352.4, C-H in O=COCNc1cccc([N+](=O)[O-])c1 414.2